Vibrations (computed, isolated molecules, harmonic)

CO[C@@H]1CCN(Cc2ccccc2)C(=O)C1, C13H17NO2

Vibrational wavenumbers, cm⁻¹: 20, 34, 38, 60, 82, 103, 177, 214, 227, 239, 297, 308, 369, 386, 411, 422, 458, 500, 538, 575, 581, 618, 628, 711, 726, 737, 775, 831, 864, 865, 898, 915, 937, 971, 981, 992, 1008, 1014, 1018, 1050, 1083, 1097, 1122, 1132, 1153, 1173, 1186, 1190, 1198, 1205, 1221, 1237, 1270, 1273, 1309, 1334, 1348, 1357, 1374, 1388, 1392, 1394, 1407, 1458, 1477, 1482, 1488, 1488, 1500, 1507, 1518, 1533, 1540, 1634, 1654, 1708, 2997, 3004, 3032, 3042, 3053, 3059, 3067, 3074, 3113, 3121, 3127, 3141, 3168, 3175, 3185, 3194, 3206
Zero-point energy: 177.5 kcal/mol
Entropy at 298.15 K (vibrations below 60 cm^-1 counted as 60): 509.7 J/(mol K)
Rotational constants (GHz): 1.313, 0.274, 0.258

CO[C@@H]1CCN(N)C(=O)C1, C6H12N2O2

Vibrational wavenumbers, cm⁻¹: 49, 90, 97, 100, 200, 227, 244, 314, 360, 364, 415, 477, 529, 581, 612, 719, 741, 863, 911, 931, 976, 990, 1028, 1082, 1126, 1132, 1154, 1177, 1186, 1216, 1263, 1269, 1308, 1337, 1343, 1366, 1388, 1393, 1399, 1462, 1470, 1484, 1488, 1507, 1520, 1533, 1700, 1720, 2997, 3004, 3053, 3055, 3060, 3070, 3106, 3115, 3129, 3143, 3456, 3525
Zero-point energy: 119.4 kcal/mol
Entropy at 298.15 K (vibrations below 60 cm^-1 counted as 60): 417.7 J/(mol K)
Rotational constants (GHz): 2.048, 1.084, 0.888